Computed positions (Å), relaxed molecules. Atoms in the order of the SMILES, hydrogens last

| atom | x (Å) | y (Å) | z (Å) |
| --- | --- | --- | --- |
| C1 | -1.289 | 2.669 | 0.302 |
| C2 | -0.549 | 1.419 | 0.688 |
| O3 | -0.389 | 1.090 | 1.844 |
| C4 | -0.016 | 0.566 | -0.446 |
| C5 | 0.778 | -0.615 | 0.057 |
| N6 | -0.002 | -1.603 | 0.804 |
| C7 | 0.328 | -2.675 | 0.023 |
| O8 | 0.117 | -3.852 | 0.088 |
| C9 | 1.074 | -1.742 | -0.961 |
| Cl10 | 2.769 | -2.133 | -1.225 |
| H11 | -0.625 | 3.335 | -0.248 |
| H12 | -1.660 | 3.171 | 1.191 |
| H13 | -2.118 | 2.421 | -0.361 |
| H14 | 0.596 | 1.190 | -1.102 |
| H15 | -0.868 | 0.226 | -1.042 |
| H16 | 1.674 | -0.296 | 0.587 |
| H17 | -0.404 | -1.541 | 1.726 |
| H18 | 0.588 | -1.629 | -1.926 |

Bonds of each atom but hydrogen, with their lengths:
C1: C2 1.503, H11 1.089, H12 1.086, H13 1.090
C2: C1 1.503, O3 1.213, C4 1.516
O3: C2 1.213
C4: C2 1.516, C5 1.509, H14 1.093, H15 1.094
C5: C4 1.509, N6 1.464, C9 1.547, H16 1.089
N6: C5 1.464, C7 1.367, H17 1.008
C7: N6 1.367, O8 1.198, C9 1.548
O8: C7 1.198
C9: C5 1.547, C7 1.548, Cl10 1.759, H18 1.086
Cl10: C9 1.759

Double bonds: C2=O3, C7=O8

SMILES: CC(=O)C[C@H]1NC(=O)[C@@H]1Cl

---

| atom | x (Å) | y (Å) | z (Å) |
| --- | --- | --- | --- |
| O1 | 0.937 | 2.981 | -2.196 |
| C2 | 0.426 | 1.897 | -2.306 |
| O3 | -0.810 | 1.736 | -2.835 |
| C4 | 1.030 | 0.584 | -1.889 |
| C5 | 2.467 | 0.749 | -1.415 |
| C6 | 3.100 | -0.620 | -1.206 |
| C7 | 2.182 | -1.555 | -0.474 |
| C8 | 0.878 | -1.328 | -0.302 |
| C9 | 0.159 | -0.117 | -0.830 |
| C10 | -0.260 | 0.823 | 0.319 |
| C11 | -1.220 | 0.155 | 1.265 |
| C12 | -0.794 | -0.366 | 2.486 |
| C13 | -1.687 | -1.019 | 3.330 |
| C14 | -3.021 | -1.159 | 2.963 |
| C15 | -3.457 | -0.641 | 1.749 |
| C16 | -2.562 | 0.011 | 0.908 |
| H17 | -1.119 | 2.620 | -3.066 |
| H18 | 1.022 | -0.055 | -2.779 |
| H19 | 2.475 | 1.313 | -0.481 |
| H20 | 3.033 | 1.334 | -2.137 |
| H21 | 3.367 | -1.061 | -2.172 |
| H22 | 4.037 | -0.521 | -0.655 |
| H23 | 2.614 | -2.464 | -0.070 |
| H24 | 0.283 | -2.039 | 0.257 |
| H25 | -0.761 | -0.449 | -1.318 |
| H26 | -0.737 | 1.711 | -0.100 |
| H27 | 0.627 | 1.152 | 0.862 |
| H28 | 0.243 | -0.261 | 2.775 |
| H29 | -1.342 | -1.416 | 4.275 |
| H30 | -3.715 | -1.665 | 3.619 |
| H31 | -4.493 | -0.741 | 1.456 |
| H32 | -2.905 | 0.416 | -0.036 |

Bonds of each atom but hydrogen, with their lengths:
O1: C2 1.203
C2: O1 1.203, O3 1.354, C4 1.504
O3: C2 1.354, H17 0.965
C4: C2 1.504, C5 1.522, C9 1.540, H18 1.096
C5: C4 1.522, C6 1.523, H19 1.091, H20 1.088
C6: C5 1.523, C7 1.501, H21 1.095, H22 1.091
C7: C6 1.501, C8 1.335, H23 1.084
C8: C7 1.335, C9 1.504, H24 1.083
C9: C4 1.540, C8 1.504, C10 1.543, H25 1.093
C10: C9 1.543, C11 1.504, H26 1.092, H27 1.091
C11: C10 1.504, C12 1.394, C16 1.396
C12: C11 1.394, C13 1.391, H28 1.082
C13: C12 1.391, C14 1.391, H29 1.082
C14: C13 1.391, C15 1.390, H30 1.081
C15: C14 1.390, C16 1.390, H31 1.081
C16: C11 1.396, C15 1.390, H32 1.083

Double bonds: O1=C2, C7=C8
Aromatic bonds: C11:C12, C11:C16, C12:C13, C13:C14, C14:C15, C15:C16

SMILES: O=C(O)[C@H]1CCC=C[C@H]1Cc1ccccc1

---

| atom | x (Å) | y (Å) | z (Å) |
| --- | --- | --- | --- |
| C1 | -2.411 | 0.623 | -0.298 |
| N2 | -1.005 | 0.860 | -0.013 |
| C3 | -0.190 | -0.124 | -0.050 |
| C4 | -0.654 | -1.534 | -0.360 |
| N5 | 0.445 | -2.465 | -0.572 |
| C6 | 1.264 | 0.097 | 0.256 |
| B7 | 1.749 | 1.587 | 0.506 |
| O8 | 0.918 | 2.652 | 0.523 |
| O9 | 3.089 | 1.760 | 0.717 |
| H10 | -2.557 | 0.280 | -1.325 |
| H11 | -2.842 | -0.125 | 0.370 |
| H12 | -2.958 | 1.553 | -0.170 |
| H13 | -1.248 | -1.503 | -1.275 |
| H14 | -1.345 | -1.832 | 0.441 |
| H15 | 0.081 | -3.367 | -0.848 |
| H16 | 0.967 | -2.610 | 0.281 |
| H17 | 1.860 | -0.358 | -0.538 |
| H18 | 1.524 | -0.493 | 1.144 |
| H19 | 0.014 | 2.313 | 0.349 |
| H20 | 3.295 | 2.685 | 0.862 |

Bonds of each atom but hydrogen, with their lengths:
C1: N2 1.454, H10 1.093, H11 1.092, H12 1.087
N2: C1 1.454, C3 1.278
C3: N2 1.278, C4 1.516, C6 1.502
C4: C3 1.516, N5 1.456, H13 1.091, H14 1.099
N5: C4 1.456, H15 1.011, H16 1.011
C6: C3 1.502, B7 1.587, H17 1.092, H18 1.097
B7: C6 1.587, O8 1.351, O9 1.367
O8: B7 1.351, H19 0.981
O9: B7 1.367, H20 0.959

Double bond: N2=C3

SMILES: C/N=C(\CN)CB(O)O

---

| atom | x (Å) | y (Å) | z (Å) |
| --- | --- | --- | --- |
| O1 | -1.612 | 1.207 | -1.686 |
| C2 | -1.695 | 1.281 | -0.496 |
| C3 | -2.720 | 2.076 | 0.266 |
| C4 | -3.654 | 2.789 | -0.684 |
| F5 | -4.573 | 3.510 | 0.066 |
| O6 | -0.869 | 0.654 | 0.393 |
| N7 | 0.127 | -0.116 | -0.248 |
| C8 | 0.865 | -0.655 | 0.647 |
| C9 | 1.969 | -1.502 | 0.255 |
| C10 | 2.835 | -2.143 | 1.107 |
| C11 | 3.813 | -2.902 | 0.418 |
| C12 | 3.664 | -2.817 | -0.939 |
| S13 | 2.347 | -1.824 | -1.391 |
| H14 | -3.277 | 1.405 | 0.920 |
| H15 | -2.208 | 2.793 | 0.908 |
| H16 | -3.117 | 3.484 | -1.324 |
| H17 | -4.202 | 2.085 | -1.306 |
| H18 | 0.686 | -0.495 | 1.706 |
| H19 | 2.765 | -2.068 | 2.182 |
| H20 | 4.587 | -3.478 | 0.900 |
| H21 | 4.266 | -3.287 | -1.699 |

Bonds of each atom but hydrogen, with their lengths:
O1: C2 1.195
C2: O1 1.195, C3 1.504, O6 1.366
C3: C2 1.504, C4 1.511, H14 1.090, H15 1.090
C4: C3 1.511, F5 1.388, H16 1.087, H17 1.088
F5: C4 1.388
O6: C2 1.366, N7 1.413
N7: O6 1.413, C8 1.279
C8: N7 1.279, C9 1.446, H18 1.086
C9: C8 1.446, C10 1.374, S13 1.719
C10: C9 1.374, C11 1.417, H19 1.080
C11: C10 1.417, C12 1.368, H20 1.079
C12: C11 1.368, S13 1.710, H21 1.077
S13: C9 1.719, C12 1.710

Double bonds: O1=C2, N7=C8
Aromatic bonds: C9:C10, C9:S13, C10:C11, C11:C12, C12:S13

SMILES: O=C(CCF)O/N=C/c1cccs1

---

| atom | x (Å) | y (Å) | z (Å) |
| --- | --- | --- | --- |
| C1 | -3.101 | -0.083 | -0.491 |
| P2 | -3.150 | -0.225 | 1.338 |
| C3 | -2.045 | -1.673 | 1.556 |
| C4 | -1.958 | 1.112 | 1.798 |
| O5 | -0.675 | 1.025 | 1.176 |
| C6 | -0.482 | 1.812 | 0.091 |
| C7 | 0.533 | 1.656 | -0.770 |
| C8 | 1.573 | 0.630 | -0.786 |
| C9 | 2.422 | 0.568 | -1.898 |
| C10 | 3.427 | -0.384 | -1.998 |
| C11 | 3.580 | -1.286 | -0.961 |
| F12 | 4.550 | -2.215 | -1.043 |
| C13 | 2.771 | -1.259 | 0.160 |
| C14 | 1.771 | -0.300 | 0.245 |
| H15 | -2.083 | -0.098 | -0.880 |
| H16 | -3.654 | -0.919 | -0.916 |
| H17 | -3.594 | 0.837 | -0.805 |
| H18 | -1.826 | -1.812 | 2.615 |
| H19 | -2.558 | -2.565 | 1.199 |
| H20 | -1.111 | -1.552 | 1.008 |
| H21 | -2.413 | 2.084 | 1.588 |
| H22 | -1.784 | 1.049 | 2.872 |
| H23 | -1.202 | 2.613 | -0.041 |
| H24 | 0.565 | 2.382 | -1.572 |
| H25 | 2.289 | 1.280 | -2.702 |
| H26 | 4.080 | -0.433 | -2.856 |
| H27 | 2.932 | -1.978 | 0.950 |
| H28 | 1.144 | -0.266 | 1.121 |

Bonds of each atom but hydrogen, with their lengths:
C1: P2 1.835, H15 1.090, H16 1.089, H17 1.090
P2: C1 1.835, C3 1.834, C4 1.849
C3: P2 1.834, H18 1.090, H19 1.089, H20 1.090
C4: P2 1.849, O5 1.428, H21 1.094, H22 1.090
O5: C4 1.428, C6 1.354
C6: O5 1.354, C7 1.340, H23 1.085
C7: C6 1.340, C8 1.461, H24 1.082
C8: C7 1.461, C9 1.400, C14 1.403
C9: C8 1.400, C10 1.388, H25 1.082
C10: C9 1.388, C11 1.383, H26 1.079
C11: C10 1.383, F12 1.346, C13 1.383
F12: C11 1.346
C13: C11 1.383, C14 1.388, H27 1.080
C14: C8 1.403, C13 1.388, H28 1.078

Double bond: C6=C7
Aromatic bonds: C8:C9, C8:C14, C9:C10, C10:C11, C11:C13, C13:C14

SMILES: CP(C)CO/C=C\c1ccc(F)cc1

---

| atom | x (Å) | y (Å) | z (Å) |
| --- | --- | --- | --- |
| C1 | -0.824 | 4.065 | 3.041 |
| C2 | 0.148 | 3.704 | 1.946 |
| O3 | 1.033 | 4.462 | 1.582 |
| N4 | -0.008 | 2.477 | 1.398 |
| C5 | 0.888 | 1.999 | 0.388 |
| C6 | 0.503 | 0.591 | -0.012 |
| O7 | -0.458 | 0.042 | 0.500 |
| C8 | 1.382 | -0.010 | -1.017 |
| C9 | 1.237 | -1.243 | -1.537 |
| O10 | 2.216 | -1.698 | -2.356 |
| C11 | 0.122 | -2.188 | -1.317 |
| C12 | 0.387 | -3.483 | -0.876 |
| C13 | -0.673 | -4.373 | -0.746 |
| N14 | -1.937 | -4.067 | -1.040 |
| C15 | -2.175 | -2.824 | -1.472 |
| C16 | -1.194 | -1.855 | -1.622 |
| H17 | -1.625 | 3.338 | 3.154 |
| H18 | -1.245 | 5.043 | 2.824 |
| H19 | -0.274 | 4.139 | 3.976 |
| H20 | -0.728 | 1.839 | 1.696 |
| H21 | 1.923 | 2.002 | 0.741 |
| H22 | 0.871 | 2.639 | -0.498 |
| H23 | 2.249 | 0.559 | -1.326 |
| H24 | 1.933 | -2.530 | -2.747 |
| H25 | 1.391 | -3.788 | -0.615 |
| H26 | -0.497 | -5.380 | -0.391 |
| H27 | -3.205 | -2.594 | -1.709 |
| H28 | -1.446 | -0.864 | -1.964 |

Bonds of each atom but hydrogen, with their lengths:
C1: C2 1.508, H17 1.088, H18 1.087, H19 1.087
C2: C1 1.508, O3 1.221, N4 1.353
O3: C2 1.221
N4: C2 1.353, C5 1.432, H20 1.007
C5: N4 1.432, C6 1.514, H21 1.094, H22 1.093
C6: C5 1.514, O7 1.219, C8 1.464
O7: C6 1.219
C8: C6 1.464, C9 1.346, H23 1.082
C9: C8 1.346, O10 1.355, C11 1.478
O10: C9 1.355, H24 0.962
C11: C9 1.478, C12 1.393, C16 1.391
C12: C11 1.393, C13 1.390, H25 1.081
C13: C12 1.390, N14 1.333, H26 1.082
N14: C13 1.333, C15 1.337
C15: N14 1.337, C16 1.387, H27 1.082
C16: C11 1.391, C15 1.387, H28 1.078

Double bonds: C2=O3, C6=O7, C8=C9
Aromatic bonds: C11:C12, C11:C16, C12:C13, C13:N14, N14:C15, C15:C16

SMILES: CC(=O)NCC(=O)/C=C(/O)c1ccncc1

---

| atom | x (Å) | y (Å) | z (Å) |
| --- | --- | --- | --- |
| C1 | 1.394 | 0.132 | 2.443 |
| C2 | 0.537 | -0.476 | 1.361 |
| O3 | -0.110 | -1.482 | 1.543 |
| C4 | 0.547 | 0.237 | 0.022 |
| C5 | -0.310 | -0.434 | -1.010 |
| C6 | -1.773 | -0.095 | -1.119 |
| C7 | -0.812 | 0.361 | -2.171 |
| Cl8 | -0.868 | -0.388 | -3.756 |
| H9 | 2.434 | 0.159 | 2.116 |
| H10 | 1.089 | 1.161 | 2.633 |
| H11 | 1.309 | -0.454 | 3.352 |
| H12 | 1.587 | 0.305 | -0.311 |
| H13 | 0.221 | 1.269 | 0.186 |
| H14 | -0.061 | -1.464 | -1.221 |
| H15 | -2.448 | -0.893 | -1.382 |
| H16 | -2.176 | 0.657 | -0.455 |
| H17 | -0.560 | 1.408 | -2.235 |

Bonds of each atom but hydrogen, with their lengths:
C1: C2 1.508, H9 1.091, H10 1.090, H11 1.085
C2: C1 1.508, O3 1.210, C4 1.517
O3: C2 1.210
C4: C2 1.517, C5 1.500, H12 1.094, H13 1.095
C5: C4 1.500, C6 1.506, C7 1.494, H14 1.080
C6: C5 1.506, C7 1.496, H15 1.078, H16 1.081
C7: C5 1.494, C6 1.496, Cl8 1.754, H17 1.079
Cl8: C7 1.754

Double bond: C2=O3

SMILES: CC(=O)C[C@H]1C[C@@H]1Cl

---

| atom | x (Å) | y (Å) | z (Å) |
| --- | --- | --- | --- |
| C1 | -2.338 | 0.214 | 0.581 |
| C2 | -1.428 | 1.304 | 1.079 |
| O3 | -1.580 | 2.482 | 0.813 |
| N4 | -0.418 | 0.899 | 1.903 |
| C5 | 0.470 | 1.879 | 2.459 |
| C6 | 1.390 | 2.561 | 1.464 |
| O7 | 1.864 | 3.637 | 1.620 |
| O8 | 1.649 | 1.876 | 0.265 |
| C9 | 2.071 | 0.591 | 0.339 |
| O10 | 2.345 | 0.036 | 1.370 |
| C11 | 2.146 | -0.040 | -1.027 |
| C12 | 0.905 | -0.862 | -1.294 |
| C13 | 0.703 | -2.068 | -0.620 |
| C14 | -0.422 | -2.839 | -0.884 |
| C15 | -1.358 | -2.413 | -1.823 |
| C16 | -1.167 | -1.208 | -2.488 |
| C17 | -0.043 | -0.433 | -2.219 |
| H18 | -2.772 | 0.525 | -0.362 |
| H19 | -1.814 | -0.731 | 0.449 |
| H20 | -3.140 | 0.071 | 1.305 |
| H21 | -0.200 | -0.076 | 1.997 |
| H22 | 1.099 | 1.409 | 3.209 |
| H23 | -0.098 | 2.684 | 2.921 |
| H24 | 2.256 | 0.735 | -1.780 |
| H25 | 3.025 | -0.680 | -1.034 |
| H26 | 1.435 | -2.401 | 0.105 |
| H27 | -0.565 | -3.776 | -0.363 |
| H28 | -2.229 | -3.017 | -2.034 |
| H29 | -1.891 | -0.868 | -3.215 |
| H30 | 0.103 | 0.506 | -2.737 |

Bonds of each atom but hydrogen, with their lengths:
C1: C2 1.505, H18 1.084, H19 1.089, H20 1.090
C2: C1 1.505, O3 1.217, N4 1.365
O3: C2 1.217
N4: C2 1.365, C5 1.435, H21 1.003
C5: N4 1.435, C6 1.517, H22 1.086, H23 1.088
C6: C5 1.517, O7 1.186, O8 1.405
O7: C6 1.186
O8: C6 1.405, C9 1.355
C9: O8 1.355, O10 1.203, C11 1.507
O10: C9 1.203
C11: C9 1.507, C12 1.512, H24 1.086, H25 1.087
C12: C11 1.512, C13 1.396, C17 1.392
C13: C12 1.396, C14 1.389, H26 1.083
C14: C13 1.389, C15 1.393, H27 1.082
C15: C14 1.393, C16 1.390, H28 1.081
C16: C15 1.390, C17 1.392, H29 1.081
C17: C12 1.392, C16 1.392, H30 1.082

Double bonds: C2=O3, C6=O7, C9=O10
Aromatic bonds: C12:C13, C12:C17, C13:C14, C14:C15, C15:C16, C16:C17

SMILES: CC(=O)NCC(=O)OC(=O)Cc1ccccc1